Electron affinities of radicals, computed (isolated molecules, 298.15 K, ±1.9 kJ/mol):

radical,anion,electron affinity (kJ/mol)
CC1SCC1CC[O],CC1SCC1CC[O-],208.5